Relaxed molecules: computed positions (Å); atoms in the order of the SMILES, hydrogens last

atom x y z
C1 4.73 -0.64 1.18
C2 3.83 0.33 1.32
C3 2.95 0.82 0.22
C4 1.49 0.38 0.38
N5 1.43 -1.05 0.26
O6 0.97 0.87 1.62
C7 0.63 1.04 -0.70
C8 -0.79 0.55 -0.70
C9 -1.74 1.09 0.17
C10 -3.05 0.62 0.19
C11 -3.42 -0.40 -0.68
C12 -4.84 -0.87 -0.70
F13 -4.94 -2.16 -1.06
F14 -5.43 -0.75 0.49
F15 -5.59 -0.17 -1.57
C16 -2.49 -0.95 -1.56
C17 -1.19 -0.47 -1.57
H18 5.34 -0.96 2.01
H19 4.89 -1.12 0.23
H20 3.71 0.81 2.29
H21 2.96 1.92 0.20
H22 3.31 0.46 -0.74
H23 0.50 -1.39 0.46
H24 2.09 -1.50 0.87
H25 1.36 0.34 2.33
H26 0.65 2.11 -0.52
H27 1.09 0.84 -1.66
H28 -1.44 1.87 0.85
H29 -3.77 1.04 0.87
H30 -2.79 -1.74 -2.23
H31 -0.47 -0.90 -2.25

Bonds of each atom but hydrogen, with their lengths:
C1: C2 1.33, H18 1.08, H19 1.08
C2: C1 1.33, C3 1.49, H20 1.09
C3: C2 1.49, C4 1.53, H21 1.10, H22 1.09
C4: C3 1.53, N5 1.44, O6 1.43, C7 1.53
N5: C4 1.44, H23 1.01, H24 1.01
O6: C4 1.43, H25 0.97
C7: C4 1.53, C8 1.50, H26 1.09, H27 1.08
C8: C7 1.50, C9 1.40, C17 1.40
C9: C8 1.40, C10 1.39, H28 1.08
C10: C9 1.39, C11 1.39, H29 1.08
C11: C10 1.39, C12 1.50, C16 1.39
C12: C11 1.50, F13 1.34, F14 1.33, F15 1.35
F13: C12 1.34
F14: C12 1.33
F15: C12 1.35
C16: C11 1.39, C17 1.39, H30 1.08
C17: C8 1.40, C16 1.39, H31 1.08

Double bond: C1=C2
Aromatic bonds: C8:C9, C8:C17, C9:C10, C10:C11, C11:C16, C16:C17

SMILES: C=CC[C@@](N)(O)Cc1ccc(C(F)(F)F)cc1

---

atom x y z
C1 -0.91 0.23 -3.04
C2 -1.47 -0.13 -1.89
C3 -1.17 0.53 -0.57
O4 -0.17 1.52 -0.66
C5 1.15 1.00 -0.56
C6 1.47 0.54 0.83
C7 1.87 -0.71 1.10
S8 2.39 -1.24 2.67
C9 2.05 -3.00 2.52
C10 -2.46 1.13 -0.01
N11 -2.42 2.46 0.23
O12 -3.44 0.43 0.18
H13 -1.18 -0.27 -3.96
H14 -0.20 1.04 -3.09
H15 -2.21 -0.92 -1.85
H16 -0.88 -0.24 0.16
H17 1.29 0.18 -1.27
H18 1.80 1.83 -0.85
H19 1.36 1.26 1.63
H20 1.96 -1.44 0.30
H21 2.58 -3.41 1.66
H22 2.44 -3.47 3.42
H23 0.99 -3.19 2.45
H24 -1.58 2.96 0.04
H25 -3.24 2.91 0.56

Bonds of each atom but hydrogen, with their lengths:
C1: C2 1.33, H13 1.08, H14 1.08
C2: C1 1.33, C3 1.51, H15 1.08
C3: C2 1.51, O4 1.41, C10 1.53, H16 1.10
O4: C3 1.41, C5 1.42
C5: O4 1.42, C6 1.50, H17 1.09, H18 1.09
C6: C5 1.50, C7 1.34, H19 1.08
C7: C6 1.34, S8 1.74, H20 1.09
S8: C7 1.74, C9 1.80
C9: S8 1.80, H21 1.09, H22 1.09, H23 1.08
C10: C3 1.53, N11 1.35, O12 1.22
N11: C10 1.35, H24 1.00, H25 0.99
O12: C10 1.22

Double bonds: C1=C2, C6=C7, C10=O12

SMILES: C=C[C@@H](OC/C=C/SC)C(N)=O

---

atom x y z
C1 -1.53 1.26 2.97
C2 -0.49 0.66 2.81
C3 0.77 -0.05 2.58
C4 1.47 0.43 1.33
C5 2.70 0.93 1.36
C6 0.70 0.34 0.06
O7 0.32 -1.03 -0.12
C8 -0.43 -1.31 -1.19
C9 -0.87 -0.45 -2.13
C10 -1.68 -0.99 -3.22
O11 -1.99 -2.15 -3.38
O12 -2.08 -0.02 -4.07
H13 -2.44 1.78 3.13
H14 1.42 0.07 3.44
H15 0.55 -1.12 2.48
H16 3.20 1.25 0.45
H17 3.24 1.03 2.29
H18 -0.21 0.94 0.11
H19 1.30 0.66 -0.79
H20 -0.67 -2.36 -1.26
H21 -0.67 0.61 -2.12
H22 -2.60 -0.46 -4.75

Bonds of each atom but hydrogen, with their lengths:
C1: C2 1.21, H13 1.06
C2: C1 1.21, C3 1.46
C3: C2 1.46, C4 1.51, H14 1.08, H15 1.10
C4: C3 1.51, C5 1.33, C6 1.49
C5: C4 1.33, H16 1.09, H17 1.08
C6: C4 1.49, O7 1.43, H18 1.09, H19 1.09
O7: C6 1.43, C8 1.34
C8: O7 1.34, C9 1.35, H20 1.08
C9: C8 1.35, C10 1.46, H21 1.08
C10: C9 1.46, O11 1.21, O12 1.35
O11: C10 1.21
O12: C10 1.35, H22 0.96

Double bonds: C4=C5, C8=C9, C10=O11
Triple bond: C1#C2

SMILES: C#CCC(=C)CO/C=C/C(=O)O

---

atom x y z
N1 -1.83 1.29 -4.60
C2 -1.35 0.89 -3.36
C3 -0.71 -0.35 -3.23
C4 -0.27 -0.77 -1.98
C5 -0.47 0.01 -0.84
C6 0.01 -0.49 0.46
O7 0.60 -1.56 0.55
C8 -0.24 0.34 1.70
C9 0.33 -0.35 2.93
C10 1.83 -0.45 2.84
O11 2.51 0.35 2.24
C12 2.50 -1.63 3.52
F13 1.71 -2.16 4.52
C14 -1.12 1.24 -0.99
C15 -1.55 1.68 -2.23
H16 -1.38 0.89 -5.39
H17 -1.98 2.28 -4.70
H18 -0.55 -0.97 -4.10
H19 0.23 -1.72 -1.87
H20 0.23 1.32 1.57
H21 -1.31 0.51 1.81
H22 0.10 0.21 3.83
H23 -0.09 -1.34 3.05
H24 2.68 -2.40 2.77
H25 3.45 -1.31 3.95
H26 -1.28 1.87 -0.13
H27 -2.05 2.63 -2.32

Bonds of each atom but hydrogen, with their lengths:
N1: C2 1.39, H16 0.99, H17 1.01
C2: N1 1.39, C3 1.40, C15 1.39
C3: C2 1.40, C4 1.39, H18 1.08
C4: C3 1.39, C5 1.40, H19 1.08
C5: C4 1.40, C6 1.47, C14 1.40
C6: C5 1.47, O7 1.23, C8 1.51
O7: C6 1.23
C8: C6 1.51, C9 1.52, H20 1.09, H21 1.09
C9: C8 1.52, C10 1.51, H22 1.08, H23 1.08
C10: C9 1.51, O11 1.21, C12 1.52
O11: C10 1.21
C12: C10 1.52, F13 1.38, H24 1.09, H25 1.09
F13: C12 1.38
C14: C5 1.40, C15 1.38, H26 1.08
C15: C2 1.39, C14 1.38, H27 1.08

Double bonds: C6=O7, C10=O11
Aromatic bonds: C2:C3, C2:C15, C3:C4, C4:C5, C5:C14, C14:C15

SMILES: Nc1ccc(C(=O)CCC(=O)CF)cc1

---

atom x y z
C1 2.20 -0.18 0.69
C2 0.88 -0.10 0.53
C3 0.04 1.10 0.76
C4 -0.43 1.89 -0.21
C5 -0.18 1.70 -1.68
O6 -1.36 1.30 -2.34
S7 0.05 -1.58 0.02
C8 -1.06 -1.90 1.35
O9 0.99 -2.65 -0.06
O10 -0.75 -1.26 -1.14
H11 2.77 0.70 0.97
H12 2.72 -1.11 0.53
H13 -0.22 1.31 1.79
H14 -1.07 2.72 0.07
H15 0.12 2.65 -2.12
H16 0.63 0.99 -1.84
H17 -1.49 0.37 -2.10
H18 -1.72 -1.04 1.48
H19 -0.49 -2.11 2.25
H20 -1.64 -2.77 1.05

Bonds of each atom but hydrogen, with their lengths:
C1: C2 1.33, H11 1.09, H12 1.08
C2: C1 1.33, C3 1.48, S7 1.77
C3: C2 1.48, C4 1.34, H13 1.08
C4: C3 1.34, C5 1.50, H14 1.08
C5: C4 1.50, O6 1.41, H15 1.09, H16 1.09
O6: C5 1.41, H17 0.97
S7: C2 1.77, C8 1.76, O9 1.43, O10 1.44
C8: S7 1.76, H18 1.09, H19 1.09, H20 1.09
O9: S7 1.43
O10: S7 1.44

Double bonds: C1=C2, C3=C4, S7=O9, S7=O10

SMILES: C=C(/C=C\CO)S(C)(=O)=O

---

atom x y z
C1 4.54 1.41 0.45
C2 3.45 1.59 -0.03
C3 2.13 1.80 -0.62
C4 1.72 0.63 -1.47
C5 0.60 -0.10 -1.34
C6 -0.44 0.09 -0.34
N7 -1.47 -0.66 -0.33
C8 -2.46 -0.43 0.71
C9 -2.79 -1.76 1.35
O10 -3.28 -2.68 0.40
H11 5.51 1.25 0.87
H12 1.41 2.00 0.17
H13 2.17 2.69 -1.24
H14 2.42 0.36 -2.25
H15 0.42 -0.92 -2.03
H16 -0.31 0.89 0.40
H17 -3.36 -0.04 0.24
H18 -2.11 0.29 1.47
H19 -1.90 -2.16 1.85
H20 -3.57 -1.63 2.10
H21 -2.68 -2.62 -0.35

Bonds of each atom but hydrogen, with their lengths:
C1: C2 1.20, H11 1.07
C2: C1 1.20, C3 1.46
C3: C2 1.46, C4 1.50, H12 1.09, H13 1.09
C4: C3 1.50, C5 1.34, H14 1.08
C5: C4 1.34, C6 1.46, H15 1.09
C6: C5 1.46, N7 1.27, H16 1.10
N7: C6 1.27, C8 1.45
C8: N7 1.45, C9 1.51, H17 1.09, H18 1.10
C9: C8 1.51, O10 1.41, H19 1.10, H20 1.09
O10: C9 1.41, H21 0.96

Double bonds: C4=C5, C6=N7
Triple bond: C1#C2

SMILES: C#CC/C=C\C=N\CCO